Deprotonation enthalpies of CC(=O)NCCO[N+](=O)[O-] (computed, isolated molecules, 298.15 K, ±0.5 kcal/mol):

{"ion_formed": "CC(=O)[N-]CCO[N+](=O)[O-]", "atom": "N", "deprotonation_enthalpy_kcal_per_mol": 349.1}
{"ion_formed": "[CH2-]C(=O)NCCO[N+](=O)[O-]", "atom": "C", "deprotonation_enthalpy_kcal_per_mol": 368.2}